Calculated conformers (isolated molecules, atoms numbered as in the SMILES, hydrogens last, from a machine-learned potential, ±0.4 kJ/mol)

C=C[C@H]1CC[C@H](NC(C)=O)C1=O

conformer: shape | ΔE (kJ/mol)
1: C1-C2-C3-C4 11°; C5-C6-N7-C8 76°; C6-N7-C8-C9 172° | 0.00
2: C1-C2-C3-C4 11°; C5-C6-N7-C8 -72°; C6-N7-C8-C9 -173° | 3.04
3: C1-C2-C3-C4 -127°; C5-C6-N7-C8 78°; C6-N7-C8-C9 172° | 4.28
4: C1-C2-C3-C4 -128°; C5-C6-N7-C8 79°; C6-N7-C8-C9 170° | 4.38
5: C1-C2-C3-C4 122°; C5-C6-N7-C8 -72°; C6-N7-C8-C9 -173° | 5.66

CCC(=O)[C@H](O)C(C)=O

1: C1-C2-C3-O4 -3°; C2-C3-C5-O6 18°; C3-C5-O6-H16 -116°; C3-C5-C7-C8 -67°; hydrogen bond O6-H···O9 1.96 Å | 0.00
2: C1-C2-C3-O4 10°; C2-C3-C5-O6 -168°; C3-C5-O6-H16 -7°; C3-C5-C7-C8 103°; hydrogen bond O6-H···O4 1.97 Å | 0.42
3: C1-C2-C3-O4 -105°; C2-C3-C5-O6 20°; C3-C5-O6-H16 -125°; C3-C5-C7-C8 -59°; hydrogen bond O6-H···O9 1.95 Å | 3.80
4: C1-C2-C3-O4 -107°; C2-C3-C5-O6 -173°; C3-C5-O6-H16 -3°; C3-C5-C7-C8 104°; hydrogen bond O6-H···O4 1.94 Å | 4.31